Distorted molecules: calculated positions (Å) and forces (eV/Å, ±0.009); atoms in the order of the SMILES, hydrogens last

**CN(/C=C\C(F)(F)F)CCF**

Energy above the relaxed shape: 9.96 eV

Positions:
C1 0.83 1.15 1.92
N2 0.03 0.30 0.85
C3 -0.39 -0.84 1.32
C4 -0.94 -1.67 0.38
C5 -1.59 -1.69 -1.11
F6 -1.86 -2.88 -1.26
F7 -0.59 -1.46 -1.87
F8 -2.46 -1.13 -1.01
C9 -0.06 1.08 -0.53
C10 1.23 0.77 -1.36
F11 2.30 1.58 -0.88
H12 0.63 2.25 1.77
H13 1.94 1.09 1.65
H14 0.66 0.78 2.79
H15 -0.07 -0.89 2.11
H16 -1.21 -2.75 0.99
H17 -0.03 2.23 -0.27
H18 -0.90 0.78 -1.00
H19 0.83 1.03 -2.51
H20 1.51 -0.24 -1.47

Forces:
C1 1.99 2.30 -8.82
N2 3.08 8.96 -0.08
C3 -6.52 -0.46 -18.42
C4 -0.46 -5.32 4.86
C5 25.23 -12.70 8.28
F6 -1.81 -8.49 -2.39
F7 2.15 2.52 -4.69
F8 -26.06 19.18 -1.21
C9 5.13 0.21 4.73
C10 -2.75 2.96 -2.30
F11 -1.24 -1.11 -0.95
H12 -0.33 -1.30 0.56
H13 -1.44 -0.18 0.56
H14 -1.25 -2.06 5.79
H15 4.89 -2.98 15.19
H16 0.47 2.78 -2.01
H17 -0.34 -2.39 -0.60
H18 -3.07 -0.81 -1.88
H19 1.74 0.07 2.64
H20 0.60 -1.18 0.71

**CC(=O)OCOC(=O)CN[N+](=O)[O-]**

Energy above the relaxed shape: 1.29 eV

Positions:
C1 -1.15 1.74 2.19
C2 0.17 1.50 1.41
O3 1.19 1.07 1.95
O4 0.07 1.82 0.11
C5 1.23 1.37 -0.66
O6 1.12 -0.03 -0.85
C7 0.44 -0.38 -1.90
O8 0.03 0.30 -2.77
C9 0.01 -1.91 -1.75
N10 0.09 -2.46 -0.46
N11 -0.76 -1.89 0.48
O12 -1.73 -1.10 -0.07
O13 -0.55 -1.98 1.69
H14 -1.63 2.71 1.79
H15 -1.90 0.96 1.88
H16 -0.99 1.79 3.29
H17 1.18 1.89 -1.62
H18 2.17 1.57 -0.18
H19 0.77 -2.45 -2.37
H20 -0.85 -2.04 -2.29
H21 0.92 -2.56 0.07

Forces:
C1 -0.63 0.78 -1.20
C2 0.17 -0.38 2.71
O3 -1.47 0.56 -1.19
O4 1.50 -0.67 -0.96
C5 -0.92 0.97 -0.37
O6 1.34 1.20 1.45
C7 -2.51 -3.05 0.22
O8 0.10 0.77 -1.05
C9 4.22 1.36 -1.73
N10 -1.78 -0.24 2.42
N11 -3.54 4.03 -0.80
O12 3.30 -3.11 2.05
O13 0.00 -0.58 -2.38
H14 0.82 -1.17 0.68
H15 0.97 0.49 0.49
H16 -0.02 -0.21 -1.10
H17 -0.23 -0.26 0.45
H18 0.02 -0.10 0.55
H19 -0.38 0.20 0.60
H20 -2.29 -0.29 -0.46
H21 1.31 -0.30 -0.38